Geometry of Nc1cc([C@@H](CCO)NC(=O)c2ncco2)nnc1F, C11H12FN5O3 (calculated, gas phase, Å, at the energy minimum)

32
Nc1cc([C@@H](CCO)NC(=O)c2ncco2)nnc1F C11H12FN5O3
H 1.9878 -0.1495 -1.3807
C 1.9778 -1.5027 3.1595
C -3.8715 -2.3615 -2.0646
H -5.5195 -1.1377 -2.9669
H 1.9790 1.8085 -2.9099
H -4.1309 -3.4022 -2.1203
H -0.6203 -1.2340 -0.4813
H 0.0244 1.5125 0.2420
C 2.1980 -0.1112 3.2128
N 0.8351 -1.4659 1.1973
H 2.8422 1.4263 4.3800
N -2.6818 -1.9263 -1.5049
N -0.6286 -0.2330 -0.6280
N 1.3454 -2.1488 2.2355
O -1.8637 1.5473 -1.3418
H 1.7598 1.6543 2.0639
C 1.1196 1.6145 -2.2691
H 3.0432 -0.1200 5.0575
N 2.9223 0.4373 4.2314
H -0.3482 2.7058 -1.6790
O -3.8472 -0.1664 -2.2053
C 0.9918 -0.1518 1.1613
O 0.5791 2.8658 -1.9005
C 1.6651 0.5795 2.1449
C -4.5714 -1.2837 -2.4868
C -2.7323 -0.6376 -1.6192
H 0.3981 1.0377 -2.8546
C 0.4455 0.5513 -0.0569
F 2.4644 -2.2239 4.1747
C -1.7040 0.3431 -1.1833
H 2.3661 1.3619 -0.5479
C 1.5748 0.8104 -1.0600

Rotational constants (GHz): 0.545, 0.180, 0.145